**Conformers of C=C[C@H](O/C=C/C1CCC1)c1ccco1 (calculated, gas phase, atoms numbered as in the SMILES, hydrogens last, from a machine-learned potential, ±0.4 kJ/mol)**

| conformer | shape | relative energy (kJ/mol) |
| --- | --- | --- |
| 1 | C1-C2-C3-O4 129°; C2-C3-O4-C5 164°; C3-O4-C5-C6 2°; C5-C6-C7-C8 -126°; C2-C3-C11-C12 79° | 0.0 |
| 2 | C1-C2-C3-O4 -1°; C2-C3-O4-C5 168°; C3-O4-C5-C6 1°; C5-C6-C7-C8 -125°; C2-C3-C11-C12 75° | 1.1 |
| 3 | C1-C2-C3-O4 0°; C2-C3-O4-C5 166°; C3-O4-C5-C6 -1°; C5-C6-C7-C8 -127°; C2-C3-C11-C12 -109° | 3.4 |
| 4 | C1-C2-C3-O4 0°; C2-C3-O4-C5 167°; C3-O4-C5-C6 -3°; C5-C6-C7-C8 -117°; C2-C3-C11-C12 -111° | 6.8 |
| 5 | C1-C2-C3-O4 -121°; C2-C3-O4-C5 69°; C3-O4-C5-C6 174°; C5-C6-C7-C8 -127°; C2-C3-C11-C12 -130° | 7.1 |